Conformers (computed, isolated molecules, atoms numbered as in the SMILES, hydrogens last, ±0.004 eV)

CC(C)C/C(=N\O)c1ccc(C(F)(F)F)cc1:

| conformer | shape | relative energy (eV) |
| --- | --- | --- |
| 1 | C1-C2-C4-C5 175°; C2-C4-C5-N6 107°; C5-N6-O7-H27 177°; C4-C5-C8-C9 -16°; C10-C11-C12-F13 11° | 0.000 |
| 2 | C1-C2-C4-C5 62°; C2-C4-C5-N6 -109°; C5-N6-O7-H27 -178°; C4-C5-C8-C9 -159°; C10-C11-C12-F13 -155° | 0.001 |
| 3 | C1-C2-C4-C5 173°; C2-C4-C5-N6 106°; C5-N6-O7-H27 178°; C4-C5-C8-C9 167°; C10-C11-C12-F13 -28° | 0.002 |
| 4 | C1-C2-C4-C5 175°; C2-C4-C5-N6 -80°; C5-N6-O7-H27 -177°; C4-C5-C8-C9 31°; C10-C11-C12-F13 -24° | 0.017 |
| 5 | C1-C2-C4-C5 172°; C2-C4-C5-N6 -76°; C5-N6-O7-H27 -179°; C4-C5-C8-C9 168°; C10-C11-C12-F13 -151° | 0.020 |

COC[C@H](F)c1ccc(C)cc1:

| conformer | shape | relative energy (eV) |
| --- | --- | --- |
| 1 | C1-O2-C3-C4 175°; O2-C3-C4-F5 -68°; C3-C4-C6-C7 -84° | 0.000 |
| 2 | C1-O2-C3-C4 -176°; O2-C3-C4-F5 -170°; C3-C4-C6-C7 -89° | 0.011 |
| 3 | C1-O2-C3-C4 -179°; O2-C3-C4-F5 -171°; C3-C4-C6-C7 94° | 0.012 |
| 4 | C1-O2-C3-C4 -105°; O2-C3-C4-F5 -176°; C3-C4-C6-C7 -96° | 0.035 |

C=C[C@H](O)CCO:

| conformer | shape | relative energy (eV) |
| --- | --- | --- |
| 1 | C1-C2-C3-O4 -118°; C2-C3-O4-H12 55°; C2-C3-C5-C6 179°; C3-C5-C6-O7 -75°; C5-C6-O7-H17 48°; hydrogen bond O7-H···O4 2.00 Å | 0.000 |
| 2 | C1-C2-C3-O4 5°; C2-C3-O4-H12 -165°; C2-C3-C5-C6 -167°; C3-C5-C6-O7 -61°; C5-C6-O7-H17 175°; hydrogen bond O4-H···O7 1.95 Å | 0.025 |
| 3 | C1-C2-C3-O4 9°; C2-C3-O4-H12 55°; C2-C3-C5-C6 66°; C3-C5-C6-O7 74°; C5-C6-O7-H17 -48°; hydrogen bond O7-H···O4 2.00 Å | 0.031 |
| 4 | C1-C2-C3-O4 -4°; C2-C3-O4-H12 -56°; C2-C3-C5-C6 -175°; C3-C5-C6-O7 -68°; C5-C6-O7-H17 51°; hydrogen bond O7-H···O4 2.03 Å | 0.034 |
| 5 | C1-C2-C3-O4 -121°; C2-C3-O4-H12 51°; C2-C3-C5-C6 64°; C3-C5-C6-O7 72°; C5-C6-O7-H17 -45°; hydrogen bond O7-H···O4 1.99 Å | 0.041 |

CO/C(CCF)=N/CCl:

| conformer | shape | relative energy (eV) |
| --- | --- | --- |
| 1 | C1-O2-C3-C4 -178°; O2-C3-C4-C5 76°; C3-C4-C5-F6 64°; C3-N7-C8-Cl9 -80° | 0.000 |
| 2 | C1-O2-C3-C4 -178°; O2-C3-C4-C5 81°; C3-C4-C5-F6 -178°; C3-N7-C8-Cl9 -84° | 0.057 |
| 3 | C1-O2-C3-C4 179°; O2-C3-C4-C5 -46°; C3-C4-C5-F6 -62°; C3-N7-C8-Cl9 -77° | 0.073 |
| 4 | C1-O2-C3-C4 180°; O2-C3-C4-C5 9°; C3-C4-C5-F6 178°; C3-N7-C8-Cl9 -176° | 0.139 |
| 5 | C1-O2-C3-C4 177°; O2-C3-C4-C5 -80°; C3-C4-C5-F6 -180°; C3-N7-C8-Cl9 -172° | 0.140 |

C[Si](C)(C)[C@]12CCCC[C@H]1NCC2:

| conformer | shape | relative energy (eV) |
| --- | --- | --- |
| 1 | C1-Si2-C5-C6 -38°; Si2 on C5 equatorial; C13 on C5 axial; N11 on C10 equatorial | 0.000 |
| 2 | C1-Si2-C5-C6 -67°; Si2 on C5 axial; C13 on C5 equatorial; N11 on C10 axial | 0.004 |
| 3 | C1-Si2-C5-C6 -60° | 0.140 |
| 4 | C1-Si2-C5-C6 58° | 0.217 |

CO[C@H]1O[C@H]1c1ccc(F)cc1:

| conformer | shape | relative energy (eV) |
| --- | --- | --- |
| 1 | C1-O2-C3-O4 77°; O4-C5-C6-C7 17° | 0.000 |
| 2 | C1-O2-C3-O4 -159°; O4-C5-C6-C7 19° | 0.040 |